## Conformers of O=S(=O)(c1ccccn1)c1nnnc2ccccc12, computed (gas phase, atoms numbered as in the SMILES, hydrogens last, from a machine-learned potential, ±0.4 kJ/mol)

conformer	shape	ΔE (kJ/mol)
1	O1-S2-C4-C5 -133°; O1-S2-C10-N11 -140°	0.00
2	O1-S2-C4-C5 -132°; O1-S2-C10-N11 -143°	0.00
3	O1-S2-C4-C5 -3°; O1-S2-C10-N11 -25°	4.48
4	O1-S2-C4-C5 -69°; O1-S2-C10-N11 -9°	13.82